Proton affinities, calculated (gas phase, 298.15 K, ±0.02 eV)

**C#CCC(=O)Nc1cccc(C(=O)OC)c1**

ion formed	atom	proton affinity (eV)
C#CCC(=[OH+])Nc1cccc(C(=O)OC)c1	O	9.084
C#CCC(=O)Nc1cccc(C(=[OH+])OC)c1	O	8.987
C#CCC(=O)Nc1cccc(C(=O)[OH+]C)c1	O	8.040

**CCC1C=CCOO1**

ion formed	atom	proton affinity (eV)
CCC1C=CCO[OH+]1	O	8.123
CCC1C=CC[OH+]O1	O	7.986